Proton affinities of O=NCCS (calculated, gas phase, 298.15 K, ±1.7 kJ/mol):

ion formed,atom,proton affinity (kJ/mol)
O=NCC[SH2+],S,772